Distorted molecules: calculated positions (Å), displacements from the relaxed shape (Å), forces (eV/Å, ±0.009) and work on the way back, half of force times distance (eV); atoms in the order of the SMILES, hydrogens last

# CC/C(COC(F)(F)F)=N\O

C1: at (1.351, -0.332, -1.688); moved by (-0.021, -0.032, -0.019); force (1.552, 1.009, 0.049); work (0.033)
C2: at (0.718, 0.875, -0.975); moved by (0.008, -0.007, -0.017); force (-0.452, -0.264, 0.691); work (0.007)
C3: at (0.522, 0.610, 0.519); moved by (-0.012, -0.011, 0.013); force (-1.314, -0.156, -1.679); work (0.002)
C4: at (-0.847, 0.205, 1.045); moved by (-0.046, -0.009, 0.009); force (2.407, -0.503, 0.214); work (0.052)
O5: at (-1.217, -0.977, 0.315); moved by (-0.009, -0.023, 0.021); force (1.101, 0.981, -0.097); work (0.017)
C6: at (-2.471, -1.300, 0.466); moved by (0.018, 0.003, 0.009); force (-1.102, -1.192, -1.015); work (0.016)
F7: at (-2.685, -2.413, -0.255); moved by (0.025, -0.005, -0.025); force (-0.080, 0.394, 0.408); work (0.007)
F8: at (-3.320, -0.368, 0.018); moved by (0.017, -0.006, -0.003); force (-0.082, 0.126, 0.045); work (0.001)
F9: at (-2.783, -1.541, 1.724); moved by (0.017, -0.012, -0.014); force (-0.386, -0.155, 0.666); work (0.007)
N10: at (1.423, 0.717, 1.384); moved by (-0.022, -0.005, -0.014); force (0.643, -0.055, 1.508); work (0.017)
O11: at (2.624, 1.134, 0.844); moved by (-0.032, -0.018, 0.002); force (0.755, 0.211, 0.024); work (0.014)
H12: at (1.541, -0.043, -2.743); moved by (0.036, 0.033, -0.017); force (-0.356, -0.545, 0.552); work (0.020)
H13: at (0.746, -1.214, -1.572); moved by (-0.014, -0.019, 0.008); force (-0.283, -0.229, -0.273); work (-0.003)
H14: at (2.354, -0.544, -1.243); moved by (0.005, -0.041, -0.006); force (-0.775, 0.137, -0.283); work (0.004)
H15: at (1.320, 1.787, -1.065); moved by (-0.002, 0.012, 0.013); force (-0.052, -0.326, -0.149); work (0.003)
H16: at (-0.268, 1.056, -1.414); moved by (0.000, -0.022, -0.018); force (0.134, 0.098, 0.064); work (0.002)
H17: at (-0.742, -0.019, 2.106); moved by (-0.006, 0.003, 0.011); force (-0.190, -0.029, -0.086); work (0.000)
H18: at (-1.498, 1.023, 0.892); moved by (0.033, 0.016, 0.022); force (-1.122, 0.572, -0.329); work (0.018)
H19: at (3.215, 1.192, 1.611); moved by (-0.010, -0.013, -0.001); force (-0.397, -0.074, -0.309); work (-0.003)

Sum of the work: 0.215 eV. Energy above the relaxed shape: 0.214 eV

# CO[C@H]1COC(=O)[C@@H]1P(C)C

C1: at (0.270, -2.407, -2.088); moved by (-0.009, 0.083, -0.021); force (-0.713, -4.701, 3.142); work (0.225)
O2: at (0.192, -1.054, -2.155); moved by (-0.164, 0.043, 0.132); force (-0.263, -1.266, -4.573); work (0.307)
C3: at (0.704, -0.458, -1.117); moved by (-0.025, -0.071, 0.008); force (-5.404, 6.920, 2.892); work (0.167)
C4: at (1.057, 1.007, -1.426); moved by (0.025, -0.040, 0.116); force (-3.822, -0.819, -5.768); work (0.366)
O5: at (-0.131, 1.897, -1.196); moved by (0.023, 0.085, 0.104); force (0.655, -1.348, -1.235); work (0.114)
C6: at (-1.211, 1.184, -0.575); moved by (-0.180, 0.066, -0.040); force (28.726, -13.434, -7.408); work (2.881)
O7: at (-2.042, 1.636, -0.246); moved by (0.051, 0.063, -0.028); force (-26.606, 13.558, 9.095); work (0.379)
C8: at (-0.504, -0.146, -0.077); moved by (-0.074, 0.063, 0.068); force (6.643, 3.912, 0.234); work (0.115)
P9: at (0.203, -0.330, 1.756); moved by (0.092, -0.061, 0.113); force (-1.990, 2.452, -1.651); work (0.260)
C10: at (-1.464, 0.021, 2.418); moved by (0.035, 0.018, -0.056); force (-2.609, -2.430, 2.927); work (0.149)
C11: at (0.667, 1.453, 2.056); moved by (-0.174, 0.049, 0.190); force (7.995, -9.339, -0.938); work (1.013)
H12: at (1.293, -2.882, -1.693); moved by (0.059, -0.002, 0.012); force (-1.771, 1.501, -0.764); work (0.058)
H13: at (0.033, -3.026, -2.986); moved by (-0.006, -0.078, 0.036); force (0.011, 1.409, 0.247); work (0.051)
H14: at (-0.549, -2.784, -1.242); moved by (-0.049, -0.035, 0.103); force (1.909, 0.604, -1.894); work (0.155)
H15: at (1.485, -0.834, -0.694); moved by (-0.113, 0.033, -0.031); force (4.636, -3.138, 2.485); work (0.352)
H16: at (1.740, 1.519, -0.891); moved by (-0.105, 0.040, 0.070); force (2.919, 0.822, 1.485); work (0.085)
H17: at (1.252, 0.876, -2.674); moved by (-0.010, -0.223, -0.072); force (-0.173, 1.212, 3.355); work (0.255)
H18: at (-1.149, -0.818, -0.175); moved by (0.029, 0.175, 0.076); force (-5.298, -6.082, -0.441); work (0.626)
H19: at (-2.193, -0.922, 2.312); moved by (-0.066, -0.046, -0.036); force (1.641, 1.669, 0.161); work (0.095)
H20: at (-2.083, 0.834, 1.984); moved by (-0.062, -0.041, -0.100); force (0.960, -0.186, 0.309); work (0.041)
H21: at (-1.374, 0.127, 3.599); moved by (-0.066, -0.005, 0.060); force (-0.296, 0.085, -2.370); work (0.062)
H22: at (1.071, 1.600, 2.936); moved by (0.044, 0.061, 0.005); force (1.152, 1.071, 4.675); work (-0.070)
H23: at (0.323, 2.114, 1.548); moved by (0.138, -0.090, 0.025); force (-5.073, 7.995, -5.494); work (0.778)
H24: at (2.007, 1.554, 1.399); moved by (0.205, 0.080, 0.041); force (-3.233, -0.466, 1.530); work (0.319)

Sum of the work: 8.783 eV. Energy above the relaxed shape: 8.931 eV

# C[S@](=O)c1cccc(CC(=O)O)c1

C1: at (-2.052, -1.823, -1.697); moved by (0.000, 0.000, 0.000); force (-0.148, -0.077, -0.087); work (0.000)
S2: at (-2.191, -0.069, -2.076); moved by (0.000, 0.000, 0.000); force (-1.641, -0.518, -0.023); work (0.000)
O3: at (-2.017, 0.058, -3.541); moved by (0.000, 0.000, 0.000); force (0.368, 0.087, 0.236); work (0.000)
C4: at (-0.745, 0.366, -1.234); moved by (-0.109, -0.028, 0.082); force (4.724, 1.268, -5.047); work (0.482)
C5: at (0.445, 0.684, -2.135); moved by (0.000, 0.000, 0.000); force (-1.830, -0.507, 1.843); work (0.000)
C6: at (1.651, 1.038, -1.543); moved by (0.000, 0.000, 0.000); force (-0.805, -0.246, -0.573); work (0.000)
C7: at (1.761, 1.094, -0.157); moved by (0.000, 0.000, 0.000); force (-0.302, -0.059, 0.736); work (0.000)
C8: at (0.666, 0.818, 0.659); moved by (0.000, 0.000, 0.000); force (0.866, 0.215, -0.199); work (0.000)
C9: at (0.791, 0.887, 2.153); moved by (0.000, 0.000, 0.000); force (-0.018, -0.004, -0.017); work (0.000)
C10: at (0.525, -0.427, 2.849); moved by (0.000, 0.000, 0.000); force (-0.004, 0.008, 0.001); work (0.000)
O11: at (-0.062, -1.371, 2.393); moved by (0.000, 0.000, 0.000); force (0.003, -0.011, -0.013); work (0.000)
O12: at (1.011, -0.409, 4.106); moved by (0.000, 0.000, 0.000); force (0.003, 0.023, -0.001); work (0.000)
C13: at (-0.547, 0.478, 0.067); moved by (0.000, 0.000, 0.000); force (-1.218, -0.204, 2.632); work (0.000)
H14: at (-2.944, -2.304, -2.093); moved by (0.000, 0.000, 0.000); force (0.040, -0.009, 0.004); work (0.000)
H15: at (-1.159, -2.203, -2.189); moved by (0.000, 0.000, 0.000); force (0.017, 0.022, 0.007); work (0.000)
H16: at (-1.990, -1.956, -0.618); moved by (0.000, 0.000, 0.000); force (-0.002, 0.007, 0.014); work (0.000)
H17: at (0.319, 0.632, -3.208); moved by (0.000, 0.000, 0.000); force (-0.084, -0.011, 0.084); work (0.000)
H18: at (2.508, 1.267, -2.160); moved by (0.000, 0.000, 0.000); force (-0.015, 0.000, -0.046); work (0.000)
H19: at (2.706, 1.365, 0.295); moved by (0.000, 0.000, 0.000); force (-0.008, -0.004, 0.017); work (0.000)
H20: at (0.074, 1.598, 2.572); moved by (0.000, 0.000, 0.000); force (-0.014, 0.006, 0.005); work (0.000)
H21: at (1.778, 1.239, 2.452); moved by (0.000, 0.000, 0.000); force (-0.011, -0.010, -0.024); work (0.000)
H22: at (0.771, -1.255, 4.503); moved by (0.000, 0.000, 0.000); force (-0.001, -0.019, 0.005); work (0.000)
H23: at (-1.411, 0.262, 0.684); moved by (0.000, 0.000, 0.000); force (0.080, 0.042, 0.446); work (0.000)

Sum of the work: 0.482 eV. Energy above the relaxed shape: 0.515 eV

# CCCN(C)[N+](=O)[O-]

C1: at (1.138, 0.089, 2.279); moved by (-0.022, -0.084, 0.036); force (2.771, 3.298, -1.582); work (0.197)
C2: at (0.857, -0.169, 0.717); moved by (0.041, 0.024, -0.090); force (0.456, -2.793, 2.653); work (0.144)
C3: at (-0.339, 0.523, 0.292); moved by (0.080, -0.039, -0.046); force (-4.997, -2.263, 1.891); work (0.199)
N4: at (-0.823, 0.173, -1.036); moved by (-0.015, -0.097, 0.001); force (4.465, 8.691, 1.776); work (0.454)
C5: at (-1.226, -1.002, -1.346); moved by (0.147, 0.029, 0.005); force (-6.984, -4.613, 0.848); work (0.578)
N6: at (-0.010, 0.834, -1.976); moved by (-0.035, 0.059, 0.029); force (1.394, -1.077, -3.037); work (0.100)
O7: at (-0.066, 0.270, -3.127); moved by (-0.024, 0.005, -0.012); force (0.249, 1.826, 2.360); work (0.013)
O8: at (0.772, 1.802, -1.697); moved by (0.033, 0.082, 0.001); force (-2.567, -2.304, -0.075); work (0.137)
H9: at (2.189, -0.294, 2.581); moved by (0.147, 0.071, -0.005); force (-2.223, -0.162, -0.208); work (0.169)
H10: at (0.273, -0.075, 2.938); moved by (-0.065, -0.008, 0.021); force (0.629, -0.441, -0.306); work (0.022)
H11: at (1.398, 1.257, 2.346); moved by (0.034, 0.017, 0.015); force (-0.912, -2.160, 0.017); work (0.034)
H12: at (0.594, -1.306, 0.713); moved by (-0.047, -0.037, -0.014); force (0.895, 1.769, -0.646); work (0.049)
H13: at (1.648, 0.120, 0.036); moved by (-0.001, 0.068, -0.111); force (0.661, -0.390, 0.345); work (0.033)
H14: at (-1.235, 0.147, 1.017); moved by (0.048, -0.152, 0.069); force (1.809, 0.965, -1.557); work (0.084)
H15: at (-0.377, 1.551, 0.339); moved by (-0.113, -0.082, -0.082); force (0.502, 2.162, 0.309); work (0.130)
H16: at (-2.003, -1.316, -0.556); moved by (0.008, -0.012, -0.041); force (1.371, 0.235, -0.784); work (-0.020)
H17: at (-1.825, -1.041, -2.192); moved by (0.144, -0.074, 0.063); force (-1.339, 0.623, -1.830); work (0.177)
H18: at (-0.640, -1.767, -1.556); moved by (-0.037, 0.025, -0.066); force (3.820, -3.366, -0.173); work (0.107)

Sum of the work: 2.606 eV. Energy above the relaxed shape: 2.585 eV

# O=N[C@H](Br)Cc1ccc(F)cc1

O1: at (1.427, 2.642, -1.272); moved by (0.040, 0.031, -0.066); force (-0.923, -1.479, -1.014); work (0.008)
N2: at (1.072, 1.688, -1.948); moved by (-0.025, 0.010, -0.050); force (0.680, 1.363, 0.951); work (0.025)
C3: at (-0.385, 1.342, -2.021); moved by (-0.032, -0.006, -0.013); force (0.038, 2.441, 0.373); work (0.010)
Br4: at (-1.557, 2.614, -0.971); moved by (-0.048, 0.093, 0.038); force (0.701, -0.841, -0.687); work (0.069)
C5: at (-0.502, -0.069, -1.633); moved by (0.027, 0.058, 0.011); force (-2.559, -3.270, -1.951); work (0.140)
C6: at (-0.207, -0.515, -0.262); moved by (-0.013, -0.069, -0.050); force (-2.748, 1.145, 2.893); work (0.094)
C7: at (1.045, -0.663, 0.266); moved by (-0.081, 0.014, 0.092); force (3.087, 0.133, -7.099); work (0.451)
C8: at (1.453, -0.965, 1.470); moved by (0.005, -0.021, -0.029); force (-0.891, -0.616, 4.256); work (0.057)
C9: at (0.421, -1.002, 2.403); moved by (-0.005, -0.022, -0.027); force (2.127, 0.275, 1.771); work (0.032)
F10: at (0.775, -1.195, 3.749); moved by (0.047, 0.043, 0.036); force (-0.896, 0.110, -1.933); work (0.053)
C11: at (-0.845, -0.680, 2.042); moved by (0.050, 0.085, -0.044); force (-3.786, -1.486, 2.619); work (0.215)
C12: at (-1.253, -0.524, 0.732); moved by (-0.057, -0.027, -0.024); force (2.642, 0.374, -1.362); work (0.064)
H13: at (-0.593, 1.507, -3.093); moved by (-0.011, 0.001, -0.031); force (-0.250, -0.100, 0.536); work (0.007)
H14: at (-1.612, -0.499, -1.919); moved by (-0.053, -0.099, -0.053); force (2.637, 1.266, 0.571); work (0.148)
H15: at (0.181, -0.581, -2.340); moved by (0.065, 0.114, -0.023); force (-0.298, 0.016, 0.254); work (0.012)
H16: at (1.867, -0.641, -0.553); moved by (-0.048, 0.005, 0.013); force (-1.164, 0.138, 1.402); work (-0.037)
H17: at (2.449, -1.113, 1.791); moved by (-0.017, 0.010, -0.020); force (0.837, -0.119, -0.051); work (0.007)
H18: at (-1.672, -0.827, 2.852); moved by (-0.010, -0.021, 0.008); force (1.654, 0.690, -1.416); work (0.021)
H19: at (-2.245, -0.266, 0.473); moved by (-0.021, 0.056, 0.003); force (-0.887, -0.042, -0.113); work (-0.008)

Sum of the work: 1.369 eV. Energy above the relaxed shape: 1.422 eV